Calculated enthalpies of isomers (gas phase, 298.15 K, ±0.4 kcal/mol)

C8H8S

isomer: relative enthalpy (kcal/mol)
CC(=S)c1ccccc1: 0.0
C#CCCC(=S)C#CC: 80.6

C8H13NO

C=CC[C@H](/C=C\N)OC=C: 0.0
C=C/C=C/N(C)C[C@H]1CO1: 13.7
CC#C[C@H](O)/C=C/N(C)C: 15.9
C#CC/C=C/[C@H](O)N(C)C: 18.7
C#C/C=C/N(C)CCOC: 24.9

C5H9OPS

CP(C)CC(=S)C=O: 0.0
CP(C)C(=S)CC=O: 1.4
CC#CC[P@H][S@](C)=O: 38.7
C#CCC[P@H][S@](C)=O: 43.7

C13H21N3O4S3

C=C(CCS)[C@H]1C[C@@H](S(=O)(=O)c2nc(CO)ns2)[C@@H](OC)CN1: 0.0
C=C(CCS)[C@H]1C[C@@H](S(=O)(=O)c2nc(CO)ns2)[C@H](OC)CN1: 0.4
C=C(CCS)[C@H]1C[C@H](S(=O)(=O)c2nc(CO)ns2)[C@@H](OC)CN1: 1.2
C=C(CCS)[C@H]1C[C@H](S(=O)(=O)c2nc(CO)ns2)[C@H](OC)CN1: 1.8